**Geometry and vibrations (computed, gas phase, Å, at the energy minimum)**

**CN(C)[C@H]1C[C@](C)(/C(O)=N\O)[C@@H](OC(F)(F)F)[C@H](C#N)[C@H]1F, C12H17F4N3O3**

Harmonic vibrations (cm^-1): 36, 39, 45, 60, 76, 80, 101, 111, 145, 164, 172, 184, 220, 233, 241, 246, 256, 265, 282, 294, 302, 331, 336, 355, 361, 369, 382, 417, 450, 459, 466, 494, 510, 527, 548, 559, 628, 634, 648, 663, 676, 689, 722, 779, 871, 889, 899, 925, 944, 987, 1003, 1006, 1025, 1063, 1070, 1076, 1092, 1100, 1124, 1127, 1159, 1175, 1186, 1191, 1200, 1224, 1237, 1261, 1283, 1291, 1304, 1314, 1325, 1341, 1364, 1376, 1385, 1393, 1407, 1416, 1420, 1438, 1448, 1450, 1479, 1488, 1494, 1504, 1512, 1513, 1513, 1525, 1720, 2293, 2954, 2962, 3053, 3060, 3069, 3077, 3082, 3088, 3093, 3116, 3125, 3134, 3150, 3156, 3163, 3762, 3845
Zero-point energy: 190.5 kcal/mol
Entropy at 298.15 K (vibrations below 60 cm^-1 counted as 60): 639.0 J/(mol K)
Rotational constants (GHz): 0.372, 0.253, 0.203

39
C12H17F4N3O3
C -3.33 0.81 0.79
N -2.74 -0.52 0.73
C -3.43 -1.33 -0.26
C -1.29 -0.54 0.51
C -0.77 0.40 -0.58
C 0.72 0.20 -0.90
C 1.15 1.26 -1.93
C 0.98 -1.15 -1.55
O -0.13 -1.82 -1.92
N 2.09 -1.69 -1.88
O 3.22 -0.94 -1.53
C 1.53 0.35 0.41
O 1.45 1.74 0.79
C 2.61 2.30 1.15
F 3.19 1.66 2.17
F 2.38 3.54 1.51
F 3.51 2.31 0.15
C 0.98 -0.48 1.58
C 1.30 -1.90 1.41
N 1.53 -3.03 1.29
C -0.53 -0.33 1.80
F -0.74 0.94 2.31
H -3.33 1.32 -0.19
H -2.81 1.43 1.51
H -4.37 0.70 1.11
H -3.35 -0.93 -1.28
H -3.03 -2.35 -0.25
H -4.49 -1.37 0.00
H -1.06 -1.57 0.22
H -1.35 0.27 -1.49
H -0.90 1.43 -0.26
H 0.93 2.26 -1.55
H 2.22 1.19 -2.14
H 0.60 1.10 -2.85
H 0.17 -2.63 -2.36
H 3.93 -1.52 -1.79
H 2.57 0.08 0.23
H 1.49 -0.14 2.49
H -0.88 -1.04 2.55

**CN(C)[C@H]1C[C@@](C)(/C(O)=N/O)[C@H](OC(F)(F)F)[C@H](C#N)[C@@H]1F, C12H17F4N3O3**

Harmonic vibrations (cm^-1): 28, 41, 46, 66, 69, 80, 92, 115, 122, 150, 173, 193, 215, 227, 234, 237, 258, 265, 266, 275, 294, 299, 316, 338, 361, 379, 383, 415, 429, 450, 471, 499, 502, 536, 557, 574, 617, 630, 657, 671, 716, 725, 786, 793, 828, 881, 903, 917, 925, 959, 976, 1011, 1055, 1073, 1083, 1097, 1109, 1124, 1124, 1140, 1148, 1187, 1189, 1199, 1207, 1218, 1243, 1260, 1270, 1299, 1320, 1322, 1326, 1328, 1342, 1365, 1376, 1395, 1410, 1424, 1438, 1439, 1450, 1462, 1478, 1490, 1498, 1504, 1506, 1515, 1517, 1531, 1723, 2300, 2964, 3000, 3050, 3056, 3068, 3075, 3076, 3080, 3082, 3083, 3113, 3122, 3124, 3153, 3168, 3732, 3866
Zero-point energy: 190.5 kcal/mol
Entropy at 298.15 K (vibrations below 60 cm^-1 counted as 60): 645.1 J/(mol K)
Rotational constants (GHz): 0.391, 0.219, 0.173

39
C12H17F4N3O3
C 0.92 -2.78 2.04
N -0.35 -2.07 2.05
C -1.45 -2.99 2.28
C -0.56 -1.17 0.92
C 0.24 0.12 1.12
C -0.01 1.19 0.05
C -1.40 1.81 0.20
C 1.05 2.26 0.20
O 2.31 1.82 0.12
N 0.73 3.48 0.40
O 1.92 4.24 0.52
C 0.22 0.56 -1.34
O -0.16 1.51 -2.35
C 0.71 1.67 -3.36
F 0.97 0.52 -3.99
F 1.88 2.15 -2.94
F 0.18 2.51 -4.22
C -0.53 -0.76 -1.57
C -1.98 -0.60 -1.71
N -3.13 -0.50 -1.82
C -0.19 -1.74 -0.44
F -0.85 -2.93 -0.68
H 0.97 -3.56 1.26
H 1.75 -2.09 1.89
H 1.06 -3.26 3.00
H -2.39 -2.44 2.31
H -1.53 -3.78 1.52
H -1.31 -3.46 3.25
H -1.62 -0.94 0.91
H 1.31 -0.12 1.15
H -0.02 0.53 2.10
H -1.45 2.33 1.15
H -2.17 1.05 0.19
H -1.60 2.52 -0.59
H 2.89 2.59 0.19
H 1.59 5.13 0.62
H 1.28 0.34 -1.43
H -0.18 -1.18 -2.51
H 0.88 -1.95 -0.49

**CC(C)[C@H](O)/C=C/C(=O)CO, C8H14O3**

Harmonic vibrations (cm^-1): 33, 57, 76, 96, 129, 174, 212, 231, 242, 266, 271, 292, 298, 349, 399, 437, 481, 547, 577, 655, 747, 793, 867, 922, 933, 936, 978, 1001, 1011, 1026, 1055, 1101, 1139, 1159, 1191, 1214, 1217, 1255, 1289, 1308, 1326, 1349, 1354, 1375, 1406, 1423, 1438, 1463, 1492, 1493, 1501, 1515, 1521, 1696, 1750, 2974, 3005, 3025, 3028, 3035, 3043, 3097, 3116, 3120, 3124, 3163, 3197, 3712, 3856
Zero-point energy: 133.7 kcal/mol
Entropy at 298.15 K (vibrations below 60 cm^-1 counted as 60): 471.7 J/(mol K)
Rotational constants (GHz): 2.824, 0.416, 0.402

25
C8H14O3
C -1.15 1.70 1.03
C -0.70 1.95 -0.41
C -1.74 2.76 -1.17
C -0.39 0.63 -1.15
O -1.52 -0.22 -1.23
C 0.72 -0.11 -0.49
C 0.65 -1.36 -0.03
C 1.80 -1.99 0.63
O 2.88 -1.44 0.79
C 1.61 -3.40 1.14
O 2.77 -3.88 1.75
H -2.05 1.09 1.04
H -0.38 1.18 1.61
H -1.37 2.64 1.53
H 0.24 2.51 -0.39
H -1.44 2.92 -2.21
H -1.88 3.73 -0.70
H -2.71 2.26 -1.16
H -0.05 0.90 -2.16
H -2.19 0.22 -1.75
H 1.65 0.43 -0.36
H -0.26 -1.93 -0.14
H 0.77 -3.40 1.84
H 1.32 -4.03 0.29
H 3.41 -3.16 1.68

**CC(C)[C@H](O)/C=C\C(=O)CO, C8H14O3**

Harmonic vibrations (cm^-1): 29, 81, 92, 116, 137, 189, 219, 226, 237, 261, 306, 352, 364, 407, 432, 485, 506, 584, 591, 616, 725, 770, 830, 899, 934, 966, 984, 994, 1011, 1022, 1093, 1097, 1127, 1166, 1179, 1214, 1242, 1259, 1278, 1315, 1339, 1360, 1385, 1409, 1419, 1433, 1446, 1469, 1492, 1495, 1503, 1514, 1520, 1664, 1730, 3002, 3005, 3030, 3036, 3037, 3048, 3100, 3104, 3114, 3136, 3158, 3178, 3724, 3757
Zero-point energy: 134.3 kcal/mol
Entropy at 298.15 K (vibrations below 60 cm^-1 counted as 60): 458.3 J/(mol K)
Rotational constants (GHz): 2.677, 0.482, 0.459

25
C8H14O3
C 1.06 0.22 -2.65
C -0.26 0.73 -2.07
C -0.31 2.25 -2.04
C -0.53 0.10 -0.70
O -1.83 0.50 -0.30
C 0.51 0.48 0.33
C 0.63 -0.05 1.55
C -0.22 -1.12 2.10
O -1.28 -1.48 1.60
C 0.27 -1.81 3.35
O -0.59 -2.82 3.76
H 1.08 -0.86 -2.71
H 1.91 0.55 -2.04
H 1.20 0.62 -3.65
H -1.07 0.37 -2.71
H -1.25 2.59 -1.60
H 0.51 2.67 -1.46
H -0.23 2.65 -3.05
H -0.51 -0.99 -0.82
H -2.06 -0.09 0.42
H 1.22 1.25 0.06
H 1.43 0.29 2.20
H 1.28 -2.20 3.16
H 0.37 -1.04 4.13
H -1.32 -2.81 3.12

**COCNC(=S)Nc1ccc(Cl)cc1, C9H11ClN2OS**

Harmonic vibrations (cm^-1): 25, 38, 54, 67, 108, 139, 155, 191, 240, 257, 303, 327, 362, 397, 418, 429, 478, 509, 541, 623, 635, 660, 664, 707, 740, 777, 825, 845, 910, 929, 953, 975, 1033, 1053, 1107, 1122, 1127, 1154, 1187, 1196, 1219, 1238, 1286, 1311, 1329, 1342, 1370, 1432, 1442, 1480, 1499, 1508, 1521, 1524, 1535, 1592, 1649, 1650, 3019, 3044, 3091, 3106, 3158, 3177, 3210, 3215, 3239, 3518, 3651
Zero-point energy: 122.4 kcal/mol
Entropy at 298.15 K (vibrations below 60 cm^-1 counted as 60): 500.7 J/(mol K)
Rotational constants (GHz): 1.091, 0.240, 0.206

25
C9H11ClN2OS
C 1.85 -0.97 3.00
O 2.22 -0.70 1.65
C 2.46 0.67 1.42
N 1.29 1.49 1.57
C 0.20 1.46 0.74
S -0.94 2.66 0.82
N 0.19 0.37 -0.07
C -0.78 0.02 -1.03
C -1.39 0.95 -1.87
C -2.31 0.52 -2.82
C -2.60 -0.83 -2.95
Cl -3.74 -1.36 -4.14
C -1.98 -1.77 -2.13
C -1.08 -1.34 -1.17
H 1.72 -2.04 3.08
H 2.63 -0.64 3.68
H 0.91 -0.47 3.25
H 3.21 1.05 2.11
H 2.83 0.72 0.40
H 1.30 2.27 2.20
H 0.78 -0.39 0.24
H -1.16 1.99 -1.77
H -2.79 1.23 -3.47
H -2.22 -2.82 -2.24
H -0.60 -2.06 -0.52

**CSSCc1ccco1, C6H8OS2**

Harmonic vibrations (cm^-1): 55, 68, 100, 149, 160, 208, 253, 328, 363, 527, 610, 622, 711, 717, 721, 754, 821, 870, 881, 902, 956, 974, 980, 1030, 1099, 1149, 1187, 1236, 1273, 1293, 1346, 1426, 1451, 1467, 1484, 1545, 1638, 3046, 3062, 3135, 3141, 3160, 3260, 3270, 3292
Zero-point energy: 81.1 kcal/mol
Entropy at 298.15 K (vibrations below 60 cm^-1 counted as 60): 411.9 J/(mol K)
Rotational constants (GHz): 2.009, 0.886, 0.749

17
C6H8OS2
C -0.83 0.27 2.21
S -1.93 -0.97 1.48
S -2.58 -0.05 -0.20
C -1.34 -0.56 -1.45
C 0.04 -0.18 -1.10
C 1.10 -0.89 -0.65
C 2.15 0.05 -0.39
C 1.63 1.27 -0.70
O 0.35 1.15 -1.14
H -0.50 -0.15 3.16
H 0.03 0.44 1.57
H -1.37 1.19 2.39
H -1.40 -1.64 -1.58
H -1.67 -0.07 -2.37
H 1.13 -1.96 -0.51
H 3.14 -0.15 -0.03
H 2.03 2.26 -0.68